Relaxed molecules, calculated positions (Å). Atoms in the order of the SMILES, hydrogens last

| atom | x (Å) | y (Å) | z (Å) |
| --- | --- | --- | --- |
| C1 | 0.76 | -0.74 | -3.25 |
| O2 | 0.58 | 0.38 | -2.39 |
| C3 | 0.15 | 0.08 | -1.17 |
| C4 | -0.09 | 1.04 | -0.15 |
| C5 | -0.51 | 0.29 | 0.90 |
| C6 | -0.89 | 0.60 | 2.30 |
| N7 | 0.02 | 0.07 | 3.31 |
| O8 | -0.53 | -1.01 | 0.55 |
| N9 | -0.10 | -1.14 | -0.78 |
| H10 | 1.13 | -0.33 | -4.19 |
| H11 | -0.19 | -1.25 | -3.40 |
| H12 | 1.48 | -1.44 | -2.83 |
| H13 | 0.03 | 2.11 | -0.20 |
| H14 | -0.95 | 1.68 | 2.41 |
| H15 | -1.89 | 0.20 | 2.50 |
| H16 | 0.95 | 0.42 | 3.14 |
| H17 | 0.06 | -0.94 | 3.24 |

SMILES: COc1cc(CN)on1


| atom | x (Å) | y (Å) | z (Å) |
| --- | --- | --- | --- |
| C1 | 2.17 | -1.16 | 1.94 |
| N2 | 1.26 | -0.37 | 1.13 |
| C3 | 1.07 | 0.96 | 1.70 |
| C4 | 1.73 | -0.28 | -0.22 |
| C5 | 1.39 | -1.39 | -1.16 |
| C6 | 0.73 | -0.05 | -1.33 |
| C7 | -0.72 | 0.18 | -1.07 |
| C8 | -1.49 | -0.64 | -0.24 |
| C9 | -2.83 | -0.35 | -0.02 |
| C10 | -3.43 | 0.75 | -0.62 |
| C11 | -2.68 | 1.56 | -1.45 |
| C12 | -1.33 | 1.28 | -1.67 |
| H13 | 2.28 | -2.15 | 1.50 |
| H14 | 3.16 | -0.70 | 2.02 |
| H15 | 1.76 | -1.26 | 2.94 |
| H16 | 2.01 | 1.53 | 1.74 |
| H17 | 0.35 | 1.51 | 1.09 |
| H18 | 0.68 | 0.86 | 2.71 |
| H19 | 2.69 | 0.22 | -0.35 |
| H20 | 0.79 | -2.18 | -0.75 |
| H21 | 2.12 | -1.69 | -1.89 |
| H22 | 1.11 | 0.55 | -2.15 |
| H23 | -1.04 | -1.48 | 0.25 |
| H24 | -3.41 | -1.00 | 0.63 |
| H25 | -4.48 | 0.96 | -0.45 |
| H26 | -3.13 | 2.42 | -1.94 |
| H27 | -0.75 | 1.92 | -2.32 |

SMILES: CN(C)[C@H]1C[C@H]1c1ccccc1